**Heats of reaction, calculated (gas phase, 298.15 K, ±0.6 kcal/mol)**

reaction	type	heat of reaction (kcal/mol)	Gibbs energy of reaction (kcal/mol)
COCOCC(N)=O + ClCl -> NC(=O)COCOCCl + Cl	chlorination of a saturated carbon	-31.4	-30.5
COCOCC(N)=O + ClCl -> COC(Cl)OCC(N)=O + Cl	chlorination of a saturated carbon	-32.9	-32.1
COCOCC(N)=O + C -> CC(N)=O + COCOC	exchange of groups with methane	5.3	2.4
COCOCC(N)=O + C -> CCOCOC + NC=O	exchange of groups with methane	8.1	5.6
COCOCC1CC1 + C -> CC1CC1 + COCOC	exchange of groups with methane	5.6	4.0
COCOCC1CC1 + [H][H] -> COCOCC(C)C	opening of the three-membered ring with hydrogen	-38.3	-30.2
COCOCC1CC1 + [H][H] -> CCCCOCOC	opening of the three-membered ring with hydrogen	-36.4	-28.6
COCOCC1CC1 + ClCl -> COCOCC1CC1Cl + Cl	chlorination of a saturated carbon	-27.5	-27.0
COCOCC1CO1 + ClCl -> COCOC(Cl)C1CO1 + Cl	chlorination of a saturated carbon	-33.5	-32.7
COCOCC1CO1 + ClCl -> COCOCC1OC1Cl + Cl	chlorination of a saturated carbon	-30.3	-29.8
COCOCC1CO1 + C -> CC1CO1 + COCOC	exchange of groups with methane	3.9	2.0
COCOCC1CO1 + O -> COCOCC(O)CO	opening of the epoxide with water	-23.7	-13.1
COCOCCF + C -> CCOCOC + CF	exchange of groups with methane	4.6	3.0
COCOCCF + ClCl -> COCOCC(F)Cl + Cl	chlorination of a saturated carbon	-30.6	-30.1
COCOCCF + ClCl -> COC(Cl)OCCF + Cl	chlorination of a saturated carbon	-33.3	-32.8
COCOCCF + C -> CCF + COCOC	exchange of groups with methane	3.9	2.1